# Calculated enthalpies of homolysis (isolated molecules, 298.15 K, some bonds left out, ±2 kJ/mol)

## COc1cnc(C(C)C)cn1

bond: radicals formed, enthalpy of homolysis (kJ/mol)
- C-H: COc1cnc(C(C)C)[c]n1 + [H], 451.6
- C-H: COc1[c]nc(C(C)C)cn1 + [H], 447.8
- C-O: C[O] + CC(C)c1cn[c]cn1, 434.4
- C-H: [CH2]C(C)c1cnc(OC)cn1 + [H], 428.6
- C-C: COc1cn[c]cn1 + C[CH]C, 419.1
- C-H: [CH2]Oc1cnc(C(C)C)cn1 + [H], 412.2
- C-H: COc1cnc([C](C)C)cn1 + [H], 362.1
- C-C: C[CH]c1cnc(OC)cn1 + [CH3], 322.2
- C-O: [CH3] + CC(C)c1cnc([O])cn1, 298.3

## O=NOc1ncccc1C(=O)O

- C-H: O=NOc1ncc[c]c1C(=O)O + [H], 482.0
- C-H: O=NOc1nc[c]cc1C(=O)O + [H], 480.3
- O-H: [O]C(=O)c1cccnc1ON=O + [H], 457.7
- C-O: O=[C]c1cccnc1ON=O + [OH], 455.4
- C-H: O=NOc1n[c]ccc1C(=O)O + [H], 454.4
- C-C: O=NOc1[c]cccn1 + O=[C]O, 440.2
- C-O: [O]N=O + O=C(O)c1[c]nccc1, 292.2
- N-O: [N]=O + [O]c1ncccc1C(=O)O, 88.2

## Fc1ccc(C=CC=CCl)cc1

- C-F: [F] + ClC=CC=Cc1cc[c]cc1, 529.8
- C-C: Fc1cc[c]cc1 + [CH]=CC=CCl, 500.1
- C-C: [CH]=Cc1ccc(F)cc1 + [CH]=CCl, 496.2
- C-H: Fc1[c]cc(C=CC=CCl)cc1 + [H], 481.6
- C-H: Fc1c[c]c(C=CC=CCl)cc1 + [H], 470.9
- C-H: Fc1ccc(C=CC=[C]Cl)cc1 + [H], 459.6
- C-H: Fc1ccc([C]=CC=CCl)cc1 + [H], 442.8
- C-H: Fc1ccc(C=[C]C=CCl)cc1 + [H], 425.4
- C-H: Fc1ccc(C=C[C]=CCl)cc1 + [H], 418.6
- C-Cl: [CH]=CC=Cc1ccc(F)cc1 + [Cl], 403.0

## [SiH3]COc1ccccc1

- C-H: [SiH3]COc1cc[c]cc1 + [H], 475.6
- C-H: [SiH3]COc1[c]cccc1 + [H], 471.0
- C-H: [SiH3]COc1c[c]ccc1 + [H], 470.3
- C-O: [O]C[SiH3] + [c]1ccccc1, 394.8
- Si-H: [SiH2]COc1ccccc1 + [H], 388.8
- C-H: [SiH3][CH]Oc1ccccc1 + [H], 383.1
- C-Si: [SiH3] + [CH2]Oc1ccccc1, 334.3
- C-O: [CH2][SiH3] + [O]c1ccccc1, 251.1

## CC(=O)NCCC(C)C(N)=O

- N-H: CC(=O)NCCC(C)C([NH])=O + [H], 474.3
- C-N: CC(=O)NCCC(C)[C]=O + [NH2], 427.5
- C-H: [CH2]C(CCNC(C)=O)C(N)=O + [H], 427.4
- C-N: CC([NH])=O + [CH2]CC(C)C(N)=O, 422.0
- C-N: C[C]=O + CC(CC[NH])C(N)=O, 417.1
- C-H: CC(=O)NC[CH]C(C)C(N)=O + [H], 414.0
- C-H: [CH2]C(=O)NCCC(C)C(N)=O + [H], 412.4
- C-H: CC(=O)N[CH]CC(C)C(N)=O + [H], 395.6
- C-H: C[C](CCNC(C)=O)C(N)=O + [H], 387.2
- C-C: C[CH]CCNC(C)=O + N[C]=O, 379.5
- C-C: [CH3] + CC(CCN[C]=O)C(N)=O, 375.9
- C-C: [CH2]NC(C)=O + [CH2]C(C)C(N)=O, 372.4
- C-C: [CH2]CNC(C)=O + C[CH]C(N)=O, 369.0
- C-C: CC(=O)NCC[CH]C(N)=O + [CH3], 357.7

## CS(=O)(=O)CC(=O)Nc1cccc(C=O)c1

- C-H: CS(=O)(=O)CC(=O)Nc1cc[c]c(C=O)c1 + [H], 478.0
- C-H: CS(=O)(=O)CC(=O)Nc1[c]c(C=O)ccc1 + [H], 476.7
- C-H: CS(=O)(=O)CC(=O)Nc1[c]ccc(C=O)c1 + [H], 474.6
- C-N: CS(=O)(=O)CC([NH])=O + O=Cc1c[c]ccc1, 473.8
- C-H: CS(=O)(=O)CC(=O)Nc1c[c]cc(C=O)c1 + [H], 473.3
- C-H: [CH2]S(=O)(=O)CC(=O)Nc1cccc(C=O)c1 + [H], 439.4
- C-H: CS(=O)(=O)[CH]C(=O)Nc1cccc(C=O)c1 + [H], 419.3
- N-H: CS(=O)(=O)CC(=O)[N]c1cccc(C=O)c1 + [H], 415.8
- C-C: CS(=O)(=O)CC(=O)Nc1c[c]ccc1 + [CH]=O, 413.8
- C-H: CS(=O)(=O)CC(=O)Nc1cccc([C]=O)c1 + [H], 382.1
- C-C: [CH2]S(C)(=O)=O + O=[C]Nc1cccc(C=O)c1, 381.3
- C-N: CS(=O)(=O)C[C]=O + [NH]c1cccc(C=O)c1, 373.1
- C-S: [CH3] + O=Cc1cccc(NC(=O)C[S](=O)=O)c1, 312.6
- C-S: C[S](=O)=O + [CH2]C(=O)Nc1cccc(C=O)c1, 287.8

## C=CC(CN)C(=O)NCC(C)=O

- C-H: [CH]=CC(CN)C(=O)NCC(C)=O + [H], 462.9
- N-H: C=CC(CN)C(=O)[N]CC(C)=O + [H], 459.9
- C-H: C=[C]C(CN)C(=O)NCC(C)=O + [H], 455.8
- N-H: C=CC(C[NH])C(=O)NCC(C)=O + [H], 416.7
- C-N: C=CC([C]=O)CN + CC(=O)C[NH], 413.0
- C-H: [CH2]C(=O)CNC(=O)C(C=C)CN + [H], 399.5
- C-C: [CH]=C + CC(=O)CNC(=O)[CH]CN, 399.1
- C-H: C=CC([CH]N)C(=O)NCC(C)=O + [H], 390.1
- C-N: C=CC(CN)C([NH])=O + [CH2]C(C)=O, 386.0
- C-N: [CH2]C(C=C)C(=O)NCC(C)=O + [NH2], 362.9
- C-C: C=CC(CN)C(=O)NC[C]=O + [CH3], 357.9
- C-H: C=C[C](CN)C(=O)NCC(C)=O + [H], 342.9
- C-H: C=CC(CN)C(=O)N[CH]C(C)=O + [H], 336.2
- C-C: [CH2]NC(=O)C(C=C)CN + C[C]=O, 323.4
- C-C: C=C[CH]CN + CC(=O)CN[C]=O, 313.8
- C-C: C=C[CH]C(=O)NCC(C)=O + [CH2]N, 270.3

## COC(=O)Sc1nc2c([nH]1)N(C(=O)CCl)CN2

- C-H: [CH2]OC(=O)Sc1nc2c([nH]1)N(C(=O)CCl)CN2 + [H], 419.1
- C-O: C[O] + O=[C]Sc1nc2c([nH]1)N(C(=O)CCl)CN2, 400.4
- C-S: COC(=O)[S] + O=C(CCl)N1CNc2n[c][nH]c21, 393.4
- C-H: COC(=O)Sc1nc2c([nH]1)N(C(=O)[CH]Cl)CN2 + [H], 386.9
- C-H: COC(=O)Sc1nc2c([nH]1)N(C(=O)CCl)[CH]N2 + [H], 355.9
- C-C: COC(=O)Sc1nc2c([nH]1)N([C]=O)CN2 + [CH2]Cl, 353.0
- C-Cl: [CH2]C(=O)N1CNc2nc(SC(=O)OC)[nH]c21 + [Cl], 318.7
- N-H: COC(=O)Sc1nc2c([nH]1)N(C(=O)CCl)C[N]2 + [H], 303.7
- N-H: COC(=O)SC1=NC2=C([N]1)N(C(=O)CCl)CN2 + [H], 294.0
- C-N: COC(=O)Sc1nc2c([nH]1)[N]CN2 + O=[C]CCl, 250.1
- C-S: CO[C]=O + O=C(CCl)N1CNc2nc([S])[nH]c21, 245.4